# Calculated vibrations (gas phase, harmonic)

## C[Si](C)(C)[C@@H]1O[C@H]1CCl, C6H13ClOSi

Frequencies (harmonic, cm-1): 30, 56, 88, 120, 148, 160, 166, 171, 188, 201, 223, 296, 321, 374, 421, 618, 680, 688, 706, 716, 762, 772, 786, 791, 866, 869, 877, 924, 952, 1056, 1096, 1145, 1209, 1262, 1287, 1290, 1294, 1297, 1318, 1458, 1461, 1462, 1467, 1471, 1471, 1480, 1495, 3029, 3030, 3030, 3084, 3095, 3111, 3112, 3114, 3115, 3118, 3119, 3134, 3164
Zero-point energy: 468 kJ/mol
Entropy at 298.15 K (vibrations below 60 cm^-1 counted as 60): 470.8 J/(mol K)
Rotational constants (GHz): 1.908, 0.581, 0.525

## C[Si](C)(C)[C@@H]1O[C@@H]1Oc1ccccc1, C11H16O2Si

Frequencies (harmonic, cm-1): 27, 38, 45, 92, 121, 139, 154, 158, 162, 172, 198, 217, 224, 258, 322, 363, 419, 448, 512, 568, 605, 629, 634, 676, 681, 703, 707, 711, 765, 769, 779, 802, 839, 842, 870, 874, 878, 910, 939, 981, 999, 1016, 1030, 1048, 1102, 1139, 1168, 1173, 1194, 1260, 1285, 1287, 1289, 1296, 1325, 1348, 1360, 1436, 1454, 1461, 1462, 1467, 1472, 1479, 1493, 1534, 1640, 1652, 3027, 3028, 3034, 3096, 3108, 3110, 3113, 3116, 3119, 3132, 3134, 3185, 3192, 3204, 3211, 3216
Zero-point energy: 641 kJ/mol
Entropy at 298.15 K (vibrations below 60 cm^-1 counted as 60): 526.9 J/(mol K)
Rotational constants (GHz): 1.457, 0.312, 0.289

## C[Si](C)(C)[C@@H]1O[C@H]1Oc1ccccc1, C11H16O2Si

Frequencies (harmonic, cm-1): 26, 36, 52, 92, 98, 142, 149, 161, 164, 175, 196, 205, 237, 267, 307, 356, 385, 420, 515, 568, 600, 626, 637, 680, 690, 704, 708, 718, 763, 770, 780, 807, 833, 840, 868, 868, 899, 910, 942, 980, 998, 1017, 1044, 1065, 1102, 1156, 1160, 1172, 1194, 1252, 1271, 1288, 1291, 1297, 1326, 1335, 1360, 1451, 1458, 1461, 1463, 1470, 1471, 1479, 1493, 1534, 1640, 1652, 3029, 3029, 3030, 3108, 3111, 3112, 3114, 3115, 3116, 3118, 3127, 3185, 3192, 3205, 3210, 3214
Zero-point energy: 641 kJ/mol
Entropy at 298.15 K (vibrations below 60 cm^-1 counted as 60): 530.4 J/(mol K)
Rotational constants (GHz): 1.723, 0.248, 0.237